Computed tautomers (gas phase, 298.15 K, machine-learned potential, ±2 kJ/mol)

tautomer A: tautomer B, ΔH (A to B) (kJ/mol), ΔG (A to B) (kJ/mol)
COCNc1cccc(O)c1: COCN=C1CC=CC(=O)C1, 85, 83
COCNc1cccc(O)c1: COCN=C1C=CC=C(O)C1, 100, 100
COCNc1cccc(O)c1: COCNC1=CC(=O)CC=C1, 55, 51
COCNc1cccc(O)c1: COCNC1=CC=CC(=O)C1, 60, 56
C=CC=C(C)NC(C)=O: C=CC=C(C)NC(=C)O, 98, 102
C=CC=C(C)NC(C)=O: C=CCC(C)=NC(=C)O, 98, 101
C=CC=C(C)NC(C)=O: C=C(O)N=C(C)C=CC, 76, 80
C=CC=C(C)NC(C)=O: C=CC=C(C)N=C(C)O, 34, 38
C=CCCOC(C)=O: C=CCCOC(=C)O, 108, 109
O=[N+]([O-])C1CC(Cc2ccccc2)CO1: [O-][N+](O)=C1CC(Cc2ccccc2)CO1, 62, 62
O=[N+]([O-])C1CC(Cc2ccccc2)CO1: [O-][NH+](O)C1=CC(Cc2ccccc2)CO1, 159, 156